## Computed electron affinities of radicals (isolated molecules, 298.15 K, ±2 kJ/mol)

| radical | anion | electron affinity (kJ/mol) |
| --- | --- | --- |
| N#C[CH]NCC(F)(F)F | N#C[CH-]NCC(F)(F)F | 138.4 |
| NS(=O)(=O)[C]1COCO1 | NS(=O)(=O)[C-]1COCO1 | 190.5 |
| N#CC[N]CC(F)(F)F | N#CC[N-]CC(F)(F)F | 207.9 |
| [NH]S(=O)(=O)C1COCO1 | [NH-]S(=O)(=O)C1COCO1 | 351.5 |